Geometry and vibrations (computed, isolated molecules, Å, at the energy minimum)

C=COCC(=C)c1ccc(Cl)cc1, C11H11ClO:

24
C=COCC(=C)c1ccc(Cl)cc1
C 0.7320 -0.3974 -0.6572
C -0.0542 0.5436 -1.3271
C 2.0953 -0.7719 1.3712
H -0.5114 1.3567 -0.7819
H 1.4817 -2.3718 -3.3330
C -2.2988 0.5410 2.0681
C 0.0051 0.4813 1.6246
C 0.9937 -0.2787 0.7933
C 0.3027 -0.5846 -3.4093
H 0.2879 0.4406 2.6787
H 1.8393 -2.2232 -0.8979
C -0.2659 0.4611 -2.6973
H -3.1494 2.0030 3.2678
C -2.2328 1.6216 2.8482
H -3.2349 0.0464 1.8540
Cl 0.0419 -0.6968 -5.1168
H -0.8685 1.1962 -3.2094
O -1.2799 -0.0927 1.4428
H 2.8743 -1.2520 0.7972
H -1.3139 2.1320 3.0872
C 1.2701 -1.4532 -1.3992
C 1.0658 -1.5512 -2.7679
H -0.0265 1.5350 1.3262
H 2.2462 -0.6850 2.4377

Frequencies (harmonic, cm-1): 36, 43, 70, 99, 154, 182, 224, 252, 283, 318, 340, 414, 452, 474, 503, 584, 604, 642, 646, 703, 715, 753, 786, 832, 836, 850, 930, 962, 964, 981, 987, 993, 1030, 1033, 1052, 1119, 1132, 1142, 1205, 1244, 1262, 1297, 1329, 1343, 1357, 1406, 1429, 1448, 1463, 1518, 1536, 1611, 1644, 1677, 1686, 3004, 3063, 3155, 3182, 3194, 3198, 3210, 3214, 3215, 3245, 3275
Zero-point energy: 499.6 kJ/mol
Entropy at 298.15 K (vibrations below 60 cm^-1 counted as 60): 463.4 J/(mol K)
Rotational constants (GHz): 1.424, 0.329, 0.280

NS(=O)(=O)c1cccc(/N=N/[C@H]2CC[C@@H]3CNC[C@H]3C2)c1, C14H20N4O2S:

41
NS(=O)(=O)c1cccc(/N=N/[C@H]2CC[C@@H]3CNC[C@H]3C2)c1
H 0.3024 1.1315 3.5475
H 2.1485 -1.1569 2.8486
H -0.5252 -1.2376 4.2806
H -1.8586 0.0924 -1.8397
H 2.0402 -0.5156 0.3952
H -4.0947 2.0880 -5.1011
H 1.7830 -1.1998 5.9225
H -1.9925 -0.7802 -6.0372
C 2.0630 1.5029 2.3957
H -0.6461 -0.4464 1.8498
H 1.8652 1.9309 0.2755
H 0.7665 -2.4348 4.3569
O -4.2881 -0.0372 -2.7048
O -4.3092 -0.3737 -5.1824
H 0.3438 1.9012 1.1547
C -0.0876 -1.1018 -5.0759
N -3.6734 1.8175 -4.2252
H -4.0477 2.3151 -3.4311
C -0.0214 -0.5983 -2.7198
C 1.1424 -0.7471 3.0063
C -2.0414 -0.2866 -3.9518
H 0.4041 -1.4514 -5.9719
N 0.7870 -0.5803 -1.5367
H 1.7703 1.4256 5.4499
N 1.1697 -0.6099 5.3830
S -3.7391 0.1906 -4.0018
C 0.5605 -1.3685 4.2676
H 1.6490 -1.3382 -3.8129
H 2.9816 0.3495 4.7381
C 1.3075 0.7050 3.4384
H 2.1668 2.5486 2.6889
N 0.2470 -0.0253 -0.5634
C 1.9060 0.5433 4.8248
C 1.3167 1.4116 1.0627
C -1.4225 -0.7229 -5.1217
C 0.3611 -0.8498 1.7119
C 0.6115 -1.0419 -3.8753
C -1.3629 -0.2237 -2.7450
C 1.0848 -0.0377 0.6344
H 3.0730 1.0957 2.2873
H 0.2593 -1.8841 1.3773

Frequencies (harmonic, cm-1): 8, 16, 29, 38, 78, 83, 103, 120, 159, 168, 193, 204, 253, 274, 287, 303, 310, 330, 357, 399, 403, 437, 448, 462, 494, 500, 521, 547, 554, 593, 614, 618, 628, 686, 699, 734, 749, 809, 818, 861, 871, 892, 928, 936, 939, 944, 951, 976, 991, 1004, 1006, 1015, 1049, 1074, 1085, 1088, 1091, 1098, 1111, 1125, 1137, 1154, 1165, 1172, 1176, 1185, 1214, 1221, 1233, 1261, 1279, 1294, 1305, 1312, 1318, 1337, 1338, 1344, 1362, 1370, 1381, 1395, 1412, 1415, 1420, 1446, 1460, 1490, 1496, 1504, 1506, 1523, 1530, 1573, 1589, 1636, 1641, 2984, 2988, 3003, 3018, 3022, 3023, 3030, 3035, 3074, 3078, 3080, 3085, 3088, 3196, 3208, 3219, 3225, 3543, 3579, 3660
Zero-point energy: 895.9 kJ/mol
Entropy at 298.15 K (vibrations below 60 cm^-1 counted as 60): 599.2 J/(mol K)
Rotational constants (GHz): 0.641, 0.101, 0.095

C=CN(C)CC1CC1, C7H13N:

21
C=CN(C)CC1CC1
C -1.8319 1.9760 -0.6138
H -1.7980 -0.8193 0.5156
C 1.4917 -2.5895 -0.5521
H 0.0323 2.4488 0.4928
H -0.5961 -2.4834 -0.3474
H -2.2978 2.2628 -1.5433
H 1.2427 0.5571 1.7660
N 0.2454 -0.9502 0.7527
C 1.4632 -0.2347 1.0532
H 1.4366 -3.4877 -1.1459
H -1.0863 0.4581 1.4928
H 1.9223 0.2111 0.1632
H -2.4370 2.1394 0.2667
H 2.1815 -0.9177 1.5045
H 2.4678 -2.1806 -0.3428
C -0.9478 -0.1383 0.5869
H -0.7717 0.2831 -1.5586
H 0.1956 2.5670 -1.3159
C -0.9253 0.7795 -0.6091
C 0.3586 -2.0401 -0.0888
C -0.3459 2.1586 -0.4767

Frequencies (harmonic, cm-1): 62, 91, 125, 226, 250, 288, 298, 346, 421, 475, 592, 711, 775, 807, 808, 824, 852, 911, 959, 993, 1011, 1037, 1052, 1078, 1106, 1138, 1150, 1167, 1203, 1223, 1263, 1289, 1337, 1357, 1411, 1428, 1445, 1473, 1474, 1488, 1494, 1517, 1526, 1680, 2990, 3025, 3076, 3081, 3127, 3141, 3145, 3160, 3161, 3176, 3228, 3240, 3265
Zero-point energy: 496.3 kJ/mol
Entropy at 298.15 K (vibrations below 60 cm^-1 counted as 60): 384.5 J/(mol K)
Rotational constants (GHz): 4.242, 1.160, 1.087

C1CCN[C@H]2CCCN[C@@H]2CC1, C10H20N2:

32
C1CCN[C@H]2CCCN[C@@H]2CC1
N 0.1879 0.8203 -2.1881
H -1.2641 -1.0791 2.9839
H 2.7848 0.1313 -2.2245
H -2.2580 -0.4867 0.6550
C 0.9028 -0.3260 -0.1890
H 0.1811 -0.9589 -3.3550
H -0.7016 0.2584 3.9734
H 0.8785 0.8483 2.0331
H 1.1231 0.3962 -3.9969
N 0.5109 -0.9789 1.0529
H 2.5808 -1.6307 -0.5120
H 1.2262 -0.5811 2.9822
C 0.8457 -0.1241 -3.0804
H -0.5818 1.2687 -2.6669
H -0.5283 1.9231 0.2618
H 1.5386 0.5496 0.0083
C -0.3106 0.1806 -0.9723
H -1.4894 1.8995 2.3711
H -0.9273 -0.7033 -1.2102
H -3.1505 1.0149 0.6027
C 2.0768 -0.6827 -2.3900
H -2.7753 0.8200 2.8522
C -1.8471 0.8692 2.2785
C -0.8469 -0.0704 2.9405
C -2.1670 0.5898 0.8084
H 2.5617 -1.4229 -3.0278
H -1.7477 1.7302 -0.9640
H 1.0678 -2.1882 -1.2232
C -1.1752 1.1803 -0.2123
H 1.0976 -1.7863 1.1953
C 0.5164 -0.1579 2.2672
C 1.6900 -1.3032 -1.0539

Frequencies (harmonic, cm-1): 75, 95, 175, 182, 211, 259, 276, 314, 341, 365, 382, 408, 462, 475, 504, 521, 577, 679, 754, 783, 818, 829, 875, 884, 902, 927, 956, 977, 996, 1000, 1033, 1078, 1091, 1095, 1114, 1133, 1144, 1168, 1178, 1181, 1199, 1217, 1239, 1268, 1275, 1294, 1301, 1316, 1322, 1343, 1346, 1370, 1380, 1382, 1390, 1396, 1401, 1408, 1411, 1426, 1476, 1484, 1486, 1488, 1491, 1494, 1497, 1505, 1510, 1520, 2915, 2933, 2960, 3004, 3012, 3013, 3017, 3021, 3036, 3041, 3052, 3056, 3062, 3063, 3074, 3081, 3082, 3092, 3526, 3563
Zero-point energy: 786.2 kJ/mol
Entropy at 298.15 K (vibrations below 60 cm^-1 counted as 60): 425.6 J/(mol K)
Rotational constants (GHz): 1.774, 0.639, 0.502

NCc1cc(N)ncn1, C5H8N4:

17
NCc1cc(N)ncn1
H -0.0548 -1.8355 -3.0925
N -1.8888 1.6758 1.4960
C 0.8713 -1.2464 -1.3757
H -1.4171 0.1294 -0.6752
C 1.3671 0.4277 1.7907
C -0.6151 0.2278 0.0405
H -2.7351 1.3922 1.0394
H 1.8850 -1.0080 -1.7093
H 0.8897 -2.2863 -1.0465
C -0.7478 0.9781 1.2174
N 1.6115 -0.3023 0.7126
H -1.9759 1.9907 2.4458
N 0.2456 1.0788 2.1025
C 0.5941 -0.3982 -0.1650
H 2.1724 0.5095 2.5093
N -0.1553 -1.1064 -2.4012
H -0.0470 -0.2269 -2.8888

Frequencies (harmonic, cm-1): 77, 155, 198, 213, 245, 382, 404, 449, 466, 484, 565, 588, 630, 787, 811, 854, 880, 961, 994, 1001, 1016, 1077, 1090, 1177, 1192, 1252, 1301, 1333, 1363, 1416, 1464, 1496, 1510, 1607, 1635, 1660, 1666, 3022, 3077, 3183, 3214, 3512, 3599, 3601, 3726
Zero-point energy: 366.8 kJ/mol
Entropy at 298.15 K (vibrations below 60 cm^-1 counted as 60): 372.2 J/(mol K)
Rotational constants (GHz): 3.023, 1.274, 0.907

S[C@H]1CC[C@H]2CCC[C@H]21, C8H14S:

23
S[C@H]1CC[C@H]2CCC[C@H]21
H 0.1488 -2.5860 0.1439
H 0.0122 0.5859 2.4661
C -0.8060 0.0943 -1.6547
C -0.2323 1.8582 0.1434
C 1.0620 1.3384 0.7682
H 2.4900 -1.1845 1.3013
C -1.0226 0.5852 -0.2132
H -1.5927 0.4260 -2.3311
H -0.0671 2.4948 -0.7257
C 0.1460 -1.5795 -0.2695
C -0.4459 -0.5467 0.6992
H 1.6018 2.0792 1.3549
C -0.6998 -1.4225 -1.5295
C 0.5577 0.1726 1.6136
H 1.1813 -1.3220 -0.5116
H -0.7743 2.4486 0.8844
H 1.7404 0.9640 -0.0033
H -1.2271 -1.0197 1.2941
H -0.2621 -1.8997 -2.4050
H 0.1406 0.4878 -2.0360
H -1.6900 -1.8563 -1.3709
H -2.0874 0.7255 -0.0300
S 1.8263 -0.8436 2.4115

Frequencies (harmonic, cm-1): 84, 165, 190, 209, 256, 318, 375, 387, 518, 557, 570, 676, 734, 782, 858, 867, 906, 908, 933, 942, 963, 968, 1002, 1030, 1032, 1066, 1088, 1131, 1149, 1202, 1210, 1224, 1237, 1276, 1294, 1297, 1314, 1326, 1332, 1340, 1346, 1351, 1360, 1378, 1489, 1493, 1497, 1505, 1514, 2704, 3024, 3025, 3032, 3039, 3041, 3044, 3063, 3077, 3093, 3099, 3103, 3110, 3114
Zero-point energy: 539.7 kJ/mol
Entropy at 298.15 K (vibrations below 60 cm^-1 counted as 60): 378.0 J/(mol K)
Rotational constants (GHz): 2.288, 1.110, 0.843